**Reaction energies, calculated (gas phase, 298.15 K, machine-learned potential, ±0.6 kcal/mol)**

reaction,type,reaction enthalpy (kcal/mol)
CC(C)CNCCC#N = CC(C)CN=CCC#N + [H][H],reverse of the hydrogenation of the C=N bond,21.7
C=NCC(C)C + CCC#N = CC(C)CN=CCC#N + C,reverse of the exchange of groups with methane,-6.4
CC(C)CN=CCCO = CC(C)CN=CCC=O + [H][H],reverse of the hydrogenation of the C=O bond,20.9
C=NCC(C)C + CCC=O = CC(C)CN=CCC=O + C,reverse of the exchange of groups with methane,-7.1
CC(C)CNCCS = CC(C)CN=CCS + [H][H],reverse of the hydrogenation of the C=N bond,20.4
CC(C)C(Cl)N=CCS + Cl = CC(C)CN=CCS + ClCl,reverse of the chlorination of a saturated carbon,33.2